Calculated positions (Å) and forces (kJ/mol/Å, ±0.9), distorted molecules. Atoms in the order of the SMILES, hydrogens last

CP(C)/N=C\C=C\C=O

Energy above the relaxed shape: 27.4 kJ/mol

19
positions, forces
C 2.728 0.596 -0.776 -1.9 -0.5 -0.6
P 1.085 -0.166 -1.030 4.6 -2.9 6.2
C 1.624 -1.832 -1.555 -0.3 0.7 -0.4
N 0.808 -0.581 0.652 10.0 -9.0 15.9
C -0.285 -0.268 1.235 -33.8 54.1 -122.3
C -1.441 0.464 0.600 -90.7 -162.1 636.9
C -2.528 0.694 1.432 112.5 9.2 -187.9
C -3.684 1.403 0.867 -3.7 -4.6 17.2
O -4.686 1.659 1.497 -5.9 3.1 -0.6
H 2.613 1.578 -0.321 0.0 -0.2 -0.4
H 3.347 -0.030 -0.134 -0.3 -0.5 0.2
H 3.210 0.721 -1.745 0.6 0.9 -0.9
H 0.761 -2.491 -1.626 -0.4 -0.7 0.0
H 2.081 -1.759 -2.542 0.5 -0.1 -0.8
H 2.339 -2.246 -0.845 -0.2 0.5 -0.2
H -0.386 -0.557 2.283 -19.1 11.5 -8.8
H -1.407 0.754 -0.354 8.8 105.7 -343.1
H -2.592 0.392 2.471 19.9 -6.4 -8.9
H -3.585 1.696 -0.192 -0.7 1.1 -1.5

CC(=O)C[C@@H]1N[C@@H]1P(C)C

Energy above the relaxed shape: 160.3 kJ/mol

24
positions, forces
C 1.179 0.661 -3.183 40.4 -280.5 -217.3
C 1.419 0.489 -1.765 -80.2 121.2 434.8
O 1.624 1.436 -0.971 11.2 -131.0 -195.2
C 1.133 -0.879 -1.093 166.1 -136.6 -344.1
C 1.411 -0.951 0.331 -361.6 -9.0 182.5
N 0.719 -2.036 1.142 30.2 264.8 -15.4
C 0.302 -0.475 1.258 70.1 -186.0 -23.5
P -1.427 0.044 0.671 221.8 -254.3 -74.0
C -1.258 1.753 0.962 393.0 94.7 230.2
C -2.253 -0.541 2.120 -146.1 286.6 323.4
H 1.420 1.632 -3.552 40.8 48.2 -19.5
H 1.745 -0.232 -3.756 -113.9 212.2 96.4
H 0.104 0.473 -3.369 42.5 2.8 9.3
H 1.880 -1.611 -1.598 -108.7 82.6 43.5
H 0.133 -1.256 -1.414 56.1 40.6 43.2
H 2.368 -0.723 0.652 165.2 15.8 43.0
H -0.003 -2.423 0.559 -27.2 -33.0 -49.9
H 0.628 -0.170 2.267 -35.0 22.3 -59.6
H -0.420 2.150 0.326 -110.4 -17.0 24.3
H -2.145 2.238 0.902 -251.0 165.1 -78.5
H -0.907 1.979 2.037 -35.0 -50.2 -127.7
H -3.288 -0.126 2.044 41.4 -17.1 4.9
H -1.861 -0.003 3.133 -55.0 -135.4 -215.2
H -2.427 -1.569 2.303 45.3 -106.7 -15.8